Bonds broken and formed, computed (gas phase, 298.15 K, bond dissociation enthalpies in kJ/mol, ±2 kJ/mol)

CC(CBr)C(F)(F)F + chlorine (ClCl) -> FC(F)(F)C(CCl)CBr + hydrogen chloride (Cl)
Broken: C-H in CC(CBr)C(F)(F)F 431.1, Cl-Cl in chlorine (ClCl) 242.0
Formed: C-Cl in FC(F)(F)C(CCl)CBr 347.3, H-Cl in hydrogen chloride (Cl) 431.1
ΔH = 673.1 - 778.4 = -105.3 kJ/mol

CN(C)C(C)(C)C[N+](=O)[O-] + chloromethane (CCl) -> CC[N+](=O)[O-] + CN(C)C(C)(C)Cl
Broken: C-C in CN(C)C(C)(C)C[N+](=O)[O-] 338.0, C-Cl in chloromethane (CCl) 349.7
Formed: C-C in CC[N+](=O)[O-] 381.0, C-Cl in CN(C)C(C)(C)Cl 350.8
ΔH = 687.7 - 731.8 = -44.1 kJ/mol